Deprotonation enthalpies of CSCC(=O)NCC(C)C (computed, gas phase, 298.15 K, from a machine-learned potential, ±0.5 kcal/mol)

ion formed: atom | deprotonation enthalpy (kcal/mol)
- CSCC(=O)[N-]CC(C)C: N | 356.3
- CS[CH-]C(=O)NCC(C)C: C | 363.3